Conformers of CO[C@@H]1C=C1[C@H]1CO1 (computed, gas phase, atoms numbered as in the SMILES, hydrogens last, from a machine-learned potential, ±0.004 eV):

| conformer | shape | energy above the lowest (eV) |
| --- | --- | --- |
| 1 | C1-O2-C3-C4 148°; C4-C5-C6-C7 147° | 0.000 |
| 2 | C1-O2-C3-C4 -89°; C4-C5-C6-C7 -65° | 0.035 |
| 3 | C1-O2-C3-C4 152°; C4-C5-C6-C7 -65° | 0.036 |
| 4 | C1-O2-C3-C4 -93°; C4-C5-C6-C7 19° | 0.103 |
| 5 | C1-O2-C3-C4 157°; C4-C5-C6-C7 45° | 0.106 |